# Computed conformers (isolated molecules, atoms numbered as in the SMILES, hydrogens last, ±0.4 kJ/mol)

## O=C(O)C[C@H]1CCC=C[C@H]1[C@H]1CO1

conformer: shape | ΔE (kJ/mol)
1: O1-C2-O3-H14 -2°; O1-C2-C4-C5 -19°; C2-C4-C5-C6 174°; C9-C10-C11-C12 -136° | 0.0
2: O1-C2-O3-H14 1°; O1-C2-C4-C5 13°; C2-C4-C5-C6 70°; C9-C10-C11-C12 -138° | 1.7
3: O1-C2-O3-H14 0°; O1-C2-C4-C5 126°; C2-C4-C5-C6 175°; C9-C10-C11-C12 -134° | 1.9
4: O1-C2-O3-H14 1°; O1-C2-C4-C5 15°; C2-C4-C5-C6 71°; C9-C10-C11-C12 -10° | 3.3
5: O1-C2-O3-H14 0°; O1-C2-C4-C5 -116°; C2-C4-C5-C6 62°; C9-C10-C11-C12 -137° | 4.3

## O=C(O)C[C@H]1CCC=C[C@H]1[C@@H]1CO1

1: O1-C2-O3-H14 1°; O1-C2-C4-C5 -14°; C2-C4-C5-C6 173°; C9-C10-C11-C12 -89° | 0.0
2: O1-C2-O3-H14 1°; O1-C2-C4-C5 14°; C2-C4-C5-C6 70°; C9-C10-C11-C12 -85° | 1.8
3: O1-C2-O3-H14 0°; O1-C2-C4-C5 -114°; C2-C4-C5-C6 63°; C9-C10-C11-C12 -84° | 5.2
4: O1-C2-O3-H14 -1°; O1-C2-C4-C5 -25°; C2-C4-C5-C6 157°; C9-C10-C11-C12 30° | 5.3
5: O1-C2-O3-H14 0°; O1-C2-C4-C5 -111°; C2-C4-C5-C6 53°; C9-C10-C11-C12 26° | 7.2

## O=C(O)C[C@H]1CCC=C[C@@H]1[C@H]1CO1

1: O1-C2-O3-H14 1°; O1-C2-C4-C5 19°; C2-C4-C5-C6 70°; C9-C10-C11-C12 86° | 0.0
2: O1-C2-O3-H14 -176°; O1-C2-C4-C5 89°; C2-C4-C5-C6 -65°; C9-C10-C11-C12 91°; hydrogen bond O3-H···O13 1.83 Å | 0.3
3: O1-C2-O3-H14 2°; O1-C2-C4-C5 -22°; C2-C4-C5-C6 155°; C9-C10-C11-C12 86° | 2.3
4: O1-C2-O3-H14 -1°; O1-C2-C4-C5 3°; C2-C4-C5-C6 -65°; C9-C10-C11-C12 90° | 2.8
5: O1-C2-O3-H14 -1°; O1-C2-C4-C5 -121°; C2-C4-C5-C6 61°; C9-C10-C11-C12 86° | 3.2

## O=C(O)C[C@H]1CCC=C[C@H]1c1ccccc1

1: O1-C2-O3-H17 -1°; O1-C2-C4-C5 -10°; C2-C4-C5-C6 172°; C9-C10-C11-C12 -138° | 0.0
2: O1-C2-O3-H17 1°; O1-C2-C4-C5 16°; C2-C4-C5-C6 70°; C9-C10-C11-C12 -140° | 2.8
3: O1-C2-O3-H17 0°; O1-C2-C4-C5 -111°; C2-C4-C5-C6 53°; C9-C10-C11-C12 -153° | 4.4
4: O1-C2-O3-H17 1°; O1-C2-C4-C5 138°; C2-C4-C5-C6 172°; C9-C10-C11-C12 -142° | 5.6
5: O1-C2-O3-H17 1°; O1-C2-C4-C5 -29°; C2-C4-C5-C6 152°; C9-C10-C11-C12 -151° | 5.9

## O=C(O)C[C@H]1CCC=C[C@@H]1c1ccccc1

1: O1-C2-O3-H17 1°; O1-C2-C4-C5 15°; C2-C4-C5-C6 70°; C9-C10-C11-C12 126° | 0.0
2: O1-C2-O3-H17 -1°; O1-C2-C4-C5 -5°; C2-C4-C5-C6 165°; C9-C10-C11-C12 156° | 1.7
3: O1-C2-O3-H17 0°; O1-C2-C4-C5 -76°; C2-C4-C5-C6 -57°; C9-C10-C11-C12 -47° | 2.0
4: O1-C2-O3-H17 -1°; O1-C2-C4-C5 -10°; C2-C4-C5-C6 -61°; C9-C10-C11-C12 -51° | 2.8
5: O1-C2-O3-H17 1°; O1-C2-C4-C5 -36°; C2-C4-C5-C6 155°; C9-C10-C11-C12 131° | 5.2

## O=C[C@H]1C=CCC[C@H]1C1CC1

1: O1-C2-C3-C4 1°; C7-C8-C9-C10 -75° | 0.0
2: O1-C2-C3-C4 107°; C7-C8-C9-C10 -156° | 1.1
3: O1-C2-C3-C4 142°; C7-C8-C9-C10 -77° | 2.4
4: O1-C2-C3-C4 109°; C7-C8-C9-C10 -44° | 5.8
5: O1-C2-C3-C4 -22°; C7-C8-C9-C10 -44° | 9.5